## Acidities of C=CC1CCCC([N+](=O)[O-])O1, calculated (isolated molecules, 298.15 K, machine-learned potential, ±0.5 kcal/mol)

ion formed: atom | deprotonation enthalpy (kcal/mol)
C=CC1CCC[C-]([N+](=O)[O-])O1: C | 358.5